**Vibrations (computed, gas phase, harmonic)**

CO[C@]1(Cc2ccc[nH]2)CC[C@@H]1/C=C\c1ncn[nH]1, C14H18N4O:

Frequencies (harmonic, cm-1): 27, 54, 61, 86, 99, 101, 118, 138, 152, 176, 211, 238, 252, 270, 321, 328, 362, 390, 432, 472, 570, 594, 595, 632, 658, 664, 686, 697, 713, 724, 739, 745, 776, 805, 815, 851, 873, 882, 901, 904, 924, 965, 974, 980, 982, 1006, 1042, 1049, 1068, 1087, 1091, 1109, 1116, 1136, 1140, 1148, 1170, 1186, 1209, 1212, 1227, 1252, 1254, 1268, 1275, 1300, 1303, 1306, 1309, 1329, 1341, 1359, 1376, 1446, 1457, 1465, 1472, 1482, 1488, 1497, 1499, 1508, 1509, 1523, 1575, 1610, 1707, 3017, 3028, 3070, 3076, 3081, 3084, 3088, 3126, 3140, 3142, 3161, 3188, 3244, 3260, 3269, 3278, 3504, 3622
Zero-point energy: 8.445 eV
Entropy at 298.15 K (vibrations below 60 cm^-1 counted as 60): 551.4 J/(mol K)
Rotational constants (GHz): 0.562, 0.333, 0.254

C=CC[C@H](C=C)C[C@H](Cl)C=C, C10H15Cl:

Frequencies (harmonic, cm-1): 32, 57, 65, 74, 90, 104, 134, 222, 252, 274, 291, 332, 347, 393, 450, 492, 529, 633, 637, 701, 738, 833, 884, 937, 941, 946, 951, 962, 973, 1014, 1020, 1021, 1029, 1066, 1106, 1119, 1168, 1187, 1210, 1264, 1278, 1294, 1314, 1320, 1325, 1333, 1345, 1371, 1394, 1456, 1463, 1466, 1476, 1488, 1691, 1693, 1694, 3005, 3018, 3059, 3074, 3081, 3112, 3122, 3140, 3144, 3146, 3159, 3166, 3234, 3235, 3242
Zero-point energy: 6.064 eV
Entropy at 298.15 K (vibrations below 60 cm^-1 counted as 60): 483.1 J/(mol K)
Rotational constants (GHz): 1.222, 0.511, 0.452

C=CC[C@H](C=C)C[C@@H](Cl)C=C, C10H15Cl:

Frequencies (harmonic, cm-1): 29, 64, 72, 72, 81, 102, 149, 197, 259, 290, 295, 325, 376, 386, 437, 475, 518, 639, 642, 701, 727, 860, 890, 936, 942, 944, 945, 955, 966, 1015, 1020, 1022, 1049, 1055, 1111, 1123, 1153, 1180, 1228, 1255, 1275, 1287, 1303, 1320, 1324, 1326, 1353, 1370, 1392, 1459, 1463, 1464, 1480, 1489, 1690, 1692, 1696, 3017, 3022, 3050, 3071, 3083, 3108, 3124, 3137, 3144, 3146, 3146, 3165, 3234, 3235, 3241
Zero-point energy: 6.062 eV
Entropy at 298.15 K (vibrations below 60 cm^-1 counted as 60): 482.3 J/(mol K)
Rotational constants (GHz): 1.054, 0.571, 0.486

NCc1cnc(C(N)=O)nc1, C6H8N4O:

Frequencies (harmonic, cm-1): 34, 50, 83, 168, 211, 260, 268, 321, 350, 407, 418, 495, 507, 614, 627, 656, 710, 722, 839, 844, 859, 959, 1000, 1002, 1054, 1078, 1099, 1180, 1206, 1226, 1263, 1290, 1315, 1388, 1413, 1441, 1477, 1517, 1595, 1606, 1637, 1663, 1786, 3000, 3067, 3158, 3190, 3506, 3595, 3605, 3752
Zero-point energy: 4.061 eV
Entropy at 298.15 K (vibrations below 60 cm^-1 counted as 60): 419.8 J/(mol K)
Rotational constants (GHz): 3.370, 0.592, 0.517

COC(=O)[C@H]1CN[C@@](N)(C(C)=O)C1, C8H14N2O3:

Frequencies (harmonic, cm-1): 36, 53, 65, 110, 155, 169, 196, 210, 235, 248, 267, 299, 320, 370, 375, 461, 472, 498, 598, 624, 649, 724, 796, 805, 855, 871, 904, 913, 946, 964, 987, 999, 1039, 1059, 1064, 1094, 1122, 1179, 1186, 1207, 1220, 1226, 1245, 1253, 1313, 1328, 1342, 1364, 1396, 1408, 1475, 1482, 1486, 1493, 1497, 1501, 1503, 1508, 1654, 1767, 1770, 3038, 3067, 3074, 3083, 3111, 3121, 3135, 3143, 3150, 3161, 3183, 3488, 3521, 3572
Zero-point energy: 6.212 eV
Entropy at 298.15 K (vibrations below 60 cm^-1 counted as 60): 479.5 J/(mol K)
Rotational constants (GHz): 1.648, 0.489, 0.430

Cc1cc(Cc2ccccc2)n[nH]1, C11H12N2:

Frequencies (harmonic, cm-1): 18, 20, 52, 59, 172, 203, 263, 311, 351, 385, 410, 471, 491, 577, 618, 631, 666, 704, 714, 738, 795, 812, 837, 860, 919, 941, 988, 991, 1004, 1006, 1019, 1047, 1050, 1066, 1098, 1152, 1171, 1175, 1198, 1202, 1228, 1307, 1318, 1343, 1366, 1417, 1446, 1469, 1479, 1490, 1496, 1506, 1527, 1532, 1625, 1633, 1654, 3045, 3048, 3098, 3109, 3144, 3169, 3172, 3184, 3193, 3206, 3258, 3681
Zero-point energy: 5.662 eV
Entropy at 298.15 K (vibrations below 60 cm^-1 counted as 60): 449.0 J/(mol K)
Rotational constants (GHz): 1.854, 0.409, 0.401